## Enthalpies of isomers of C7H6F3NO (computed, gas phase, 298.15 K, ±0.02 eV)

isomer,ΔH relative to the lowest isomer listed (eV)
OCc1cc(C(F)(F)F)ccn1,0.000
OCc1ncccc1C(F)(F)F,0.026
FC(F)(F)OCc1cccnc1,0.054
N#C[C@H]1CC[C@H](C(F)(F)F)C1=O,0.084
OCc1ccc(C(F)(F)F)nc1,0.137
FC(F)(F)c1cc(C2CC2)on1,2.163